**Computed reaction enthalpies from bond strengths (isolated molecules, 298.15 K, bond dissociation enthalpies in kJ/mol, from a machine-learned potential, ±2 kJ/mol)**

acetylacetylene (C#CC(C)=O) + chloromethane (CCl) → methane (C) + C#CC(=O)CCl
Broken: H-C in acetylacetylene (C#CC(C)=O) 401.6, C-Cl in chloromethane (CCl) 349.7
Formed: H-C in methane (C) 438.0, C-Cl in C#CC(=O)CCl 310.1
ΔH = 751.3 - 748.1 = 3.2 kJ/mol

CC(=O)OC1CCCC(c2ccccc2)O1 + hydrogen ([H][H]) → CC(=O)OC1CCCCO1 + benzene (c1ccccc1)
Broken: C-C in CC(=O)OC1CCCC(c2ccccc2)O1 425.1, H-H in hydrogen ([H][H]) 435.4
Formed: C-H in CC(=O)OC1CCCCO1 407.4, C-H in benzene (c1ccccc1) 471.0
ΔH = 860.5 - 878.4 = -17.9 kJ/mol